**Acidities of CS(=O)NC(N)=S (computed, isolated molecules, 298.15 K, ±0.4 kcal/mol)**

ion formed: atom | deprotonation enthalpy (kcal/mol)
- CS(=O)[N-]C(N)=S: N | 328.2
- CS(=O)NC([NH-])=S: N | 335.1
- [CH2-]S(=O)NC(N)=S: C | 348.5